Calculated acidities of NCCNC(=O)NCCN (gas phase, 298.15 K, ±2 kJ/mol)

ion formed	atom	deprotonation enthalpy (kJ/mol)
NCC[N-]C(=O)NCCN	N	1491